**Calculated effects of one substituent (isolated molecules, 298.15 K, ±0.03 eV)**

Loss of hydrogen from the alcohol:

| substituent | molecule | product | reaction enthalpy (eV) |
| --- | --- | --- | --- |
| tert-butyl | COC(O)C(=O)CC(C)(C)C | COC(=O)C(=O)CC(C)(C)C + [H][H] | 0.332 |
| H | COC(O)C(C)=O | COC(=O)C(C)=O + [H][H] | 0.335 |
| isopropyl | COC(O)C(=O)CC(C)C | COC(=O)C(=O)CC(C)C + [H][H] | 0.337 |
| carbamoyl | COC(O)C(=O)CC(N)=O | COC(=O)C(=O)CC(N)=O + [H][H] | 0.349 |
| dihydroxyboryl | COC(O)C(=O)CB(O)O | COC(=O)C(=O)CB(O)O + [H][H] | 0.358 |
| 2-thienyl | COC(O)C(=O)Cc1cccs1 | COC(=O)C(=O)Cc1cccs1 + [H][H] | 0.361 |

Proton affinity:

| substituent | molecule | product | proton affinity (eV) |
| --- | --- | --- | --- |
| cyano | N#Cc1cccc(S(=O)(=O)NCCl)c1 | N#Cc1cccc(S(=O)(=[OH+])NCCl)c1 | 7.960 |
| nitro | O=[N+]([O-])c1cccc(S(=O)(=O)NCCl)c1 | O=[N+]([O-])c1cccc(S(=O)(=[OH+])NCCl)c1 | 8.064 |
| acetyl | CC(=O)c1cccc(S(=O)(=O)NCCl)c1 | CC(=O)c1cccc(S(=O)(=[OH+])NCCl)c1 | 8.239 |
| methoxycarbonyl | COC(=O)c1cccc(S(=O)(=O)NCCl)c1 | COC(=O)c1cccc(S(=O)(=[OH+])NCCl)c1 | 8.261 |
| mercapto | O=S(=O)(NCCl)c1cccc(S)c1 | O=S(=[OH+])(NCCl)c1cccc(S)c1 | 8.277 |
| vinyl | C=Cc1cccc(S(=O)(=O)NCCl)c1 | C=Cc1cccc(S(=O)(=[OH+])NCCl)c1 | 8.351 |
| hydroxy | O=S(=O)(NCCl)c1cccc(O)c1 | O=S(=[OH+])(NCCl)c1cccc(O)c1 | 8.354 |
| methyl | Cc1cccc(S(=O)(=O)NCCl)c1 | Cc1cccc(S(=O)(=[OH+])NCCl)c1 | 8.381 |
| methoxy | COc1cccc(S(=O)(=O)NCCl)c1 | COc1cccc(S(=O)(=[OH+])NCCl)c1 | 8.393 |
| ethyl | CCc1cccc(S(=O)(=O)NCCl)c1 | CCc1cccc(S(=O)(=[OH+])NCCl)c1 | 8.397 |
| acetoxy | CC(=O)Oc1cccc(S(=O)(=O)NCCl)c1 | CC(=O)Oc1cccc(S(=O)(=[OH+])NCCl)c1 | 8.407 |
| cyclopropyl | O=S(=O)(NCCl)c1cccc(C2CC2)c1 | O=S(=[OH+])(NCCl)c1cccc(C2CC2)c1 | 8.418 |

| substituent | molecule | product | proton affinity (eV) |
| --- | --- | --- | --- |
| H | CC(=O)C(=O)CS(C)(=O)=O | CC(=[OH+])C(=O)CS(C)(=O)=O | 8.459 |
| cyclobutyl | CS(=O)(=O)CC(=O)C(=O)CC1CCC1 | CS(=O)(=O)CC(=O)C(=[OH+])CC1CCC1 | 8.629 |
| tert-butyl | CC(C)(C)CC(=O)C(=O)CS(C)(=O)=O | CC(C)(C)CC(=[OH+])C(=O)CS(C)(=O)=O | 8.634 |
| isopropenyl | C=C(C)CC(=O)C(=O)CS(C)(=O)=O | C=C(C)CC(=[OH+])C(=O)CS(C)(=O)=O | 8.646 |
| allyl | C=CCCC(=O)C(=O)CS(C)(=O)=O | C=CCCC(=[OH+])C(=O)CS(C)(=O)=O | 8.663 |
| carboxymethyl | CS(=O)(=O)CC(=O)C(=O)CCC(=O)O | CS(=O)(=O)CC(=O)C(=[OH+])CCC(=O)O | 8.875 |